## Enthalpies of homolysis of FC(F)(F)CNc1ncc[nH]1 (calculated, isolated molecules, 298.15 K, machine-learned potential, ±2 kJ/mol)

bond	radicals formed	enthalpy of homolysis (kJ/mol)
C-F	[F] (fluorine atom) + F[C](F)CNc1ncc[nH]1	533
C-H	FC(F)(F)CNc1nc[c][nH]1 + [H] (hydrogen atom)	504
C-H	FC(F)(F)CNc1n[c]c[nH]1 + [H] (hydrogen atom)	494
C-N	[NH]CC(F)(F)F + [c]1ncc[nH]1	450
C-H	FC(F)(F)[CH]Nc1ncc[nH]1 + [H] (hydrogen atom)	390
C-C	F[C](F)F + [CH2]Nc1ncc[nH]1	383
N-H	FC(F)(F)C[N]c1ncc[nH]1 + [H] (hydrogen atom)	340
N-H	FC(F)(F)CNC1=NC=C[N]1 + [H] (hydrogen atom)	334
C-N	[CH2]C(F)(F)F + [NH]c1ncc[nH]1	283